Calculated forces (hartree/bohr, ±0.00018) and positions (bohr), a distorted molecule. Atoms in the order of the SMILES, hydrogens last

S\C=C/C=C/C=C\[C@H]1CO1:

Energy above the relaxed shape: 0.0054 hartree

S1: force (0.0003, 0.0001, -0.0003); at (4.170, 2.456, -7.608)
C2: force (-0.0002, 0.0000, 0.0005); at (4.306, -0.510, -6.134)
C3: force (-0.0002, -0.0015, 0.0008); at (3.026, -1.076, -4.013)
C4: force (0.0051, -0.0645, 0.0221); at (1.440, 0.660, -2.630)
C5: force (-0.0003, -0.0015, 0.0011); at (0.135, 0.014, -0.539)
C6: force (0.0002, -0.0004, 0.0000); at (-1.443, 1.787, 0.819)
C7: force (0.0001, 0.0004, -0.0005); at (-2.779, 1.310, 2.928)
C8: force (-0.0004, 0.0002, 0.0007); at (-2.885, -1.116, 4.278)
C9: force (-0.0001, 0.0002, -0.0007); at (-3.344, -1.174, 7.012)
O10: force (0.0001, 0.0001, 0.0001); at (-5.323, -1.774, 5.289)
H11: force (-0.0003, 0.0001, 0.0002); at (6.028, 2.017, -9.257)
H12: force (0.0001, -0.0001, -0.0001); at (5.456, -1.918, -7.058)
H13: force (0.0001, -0.0001, -0.0002); at (3.194, -2.982, -3.287)
H14: force (-0.0046, 0.0680, -0.0241); at (1.320, 2.439, -3.258)
H15: force (-0.0002, -0.0004, 0.0004); at (0.270, -1.912, 0.141)
H16: force (-0.0001, 0.0001, 0.0001); at (-1.536, 3.677, 0.036)
H17: force (0.0000, -0.0002, 0.0000); at (-3.911, 2.805, 3.750)
H18: force (0.0002, -0.0003, -0.0001); at (-1.894, -2.706, 3.461)
H19: force (0.0000, 0.0000, 0.0001); at (-3.574, 0.599, 8.007)
H20: force (0.0001, -0.0002, 0.0000); at (-2.641, -2.746, 8.115)

Bond to hydrogen, length, relaxed length, force on H away from its neighbour:
S1–H11 2.523 2.523 -0.0004
C2–H12 2.039 2.039 0.0002
C3–H13 2.046 2.046 0.0000
C4–H14 1.890 2.053 0.0723
C5–H15 2.047 2.047 0.0005
C6–H16 2.048 2.048 0.0001
C7–H17 2.047 2.047 -0.0001
C8–H18 2.044 2.044 0.0004
C9–H19 2.046 2.046 0.0000
C9–H20 2.045 2.045 0.0002